Electron affinities of radicals (computed, gas phase, 298.15 K, ±2 kJ/mol):

{"radical": "BrCO[N]c1nnc[nH]1", "anion": "BrCO[N-]c1nnc[nH]1", "electron_affinity_kj_per_mol": 221}
{"radical": "BrCCOC1=C[N]N=N1", "anion": "BrCCOc1c[n-]nn1", "electron_affinity_kj_per_mol": 312}
{"radical": "BrCONC1=NN=C[N]1", "anion": "BrCONc1nnc[n-]1", "electron_affinity_kj_per_mol": 327}
{"radical": "BrC1CC2=N[N]N=C21", "anion": "BrC1Cc2n[n-]nc21", "electron_affinity_kj_per_mol": 365}
{"radical": "BrCCC1=N[N]N=N1", "anion": "BrCCc1nn[n-]n1", "electron_affinity_kj_per_mol": 410}